# Calculated reaction enthalpies from bond strengths (isolated molecules, 298.15 K, bond dissociation enthalpies in kcal/mol, ±0.6 kcal/mol)

CC(=O)c1cccc(C=CCC(C)C)c1 + ClCl -> CC(C)CC=CCl + CC(=O)c1cccc(Cl)c1; broken C-C in CC(=O)c1cccc(C=CCC(C)C)c1 117.1, Cl-Cl in ClCl 57.8; formed C-Cl in CC(C)CC=CCl 95.8, C-Cl in CC(=O)c1cccc(Cl)c1 96.5; ΔH 174.9 - 192.3 = -17.4 kcal/mol

CN(CC1CC1)C(=O)CS + C -> CC1CC1 + CN(C)C(=O)CS; broken C-C in CN(CC1CC1)C(=O)CS 91.4, C-H in C 104.7; formed C-C in CC1CC1 98.5, C-H in CN(C)C(=O)CS 92.5; ΔH 196.1 - 191.0 = 5.1 kcal/mol